**Isomers, calculated (isolated molecules, 298.15 K)**

C12H19F3 (±1 kJ/mol):

| isomer | ΔH relative to the lowest isomer listed (kJ/mol) |
| --- | --- |
| FC(F)(F)[C@@H]1CC[C@H]2CCCCCC[C@H]21 | 0.0 |
| FC(F)(F)[C@@H]1CC[C@@H]2CCCCCC[C@H]21 | 1.3 |
| FC(F)(F)[C@@H]1CC[C@H]2CCCCCC[C@@H]21 | 13.7 |
| FC(F)(F)[C@@H]1CC[C@@H]2CCCCCC[C@@H]21 | 18.8 |

C10H14O2 (±0.9 kJ/mol):

| isomer | ΔH relative to the lowest isomer listed (kJ/mol) |
| --- | --- |
| C=C/C=C(/C(=O)C(C)C)[C@@H]1CO1 | 0.0 |
| C=C/C=C(\C(=O)C(C)C)[C@@H]1CO1 | 4.3 |

C18H33NO2Si (±4 kJ/mol):

| isomer | ΔH relative to the lowest isomer listed (kJ/mol) |
| --- | --- |
| C[Si](C)(C)[C@@]12CCCC[C@]1(C(=O)OC1CCCC1)C[C@H](N)C2 | 0.0 |
| CC(=O)[C@@]1(/N=C/C2CCCCC2)CCC[C@@H]([Si](C)(C)C)CO1 | 106.8 |

C10H17NO2S (±3 kJ/mol):

| isomer | ΔH relative to the lowest isomer listed (kJ/mol) |
| --- | --- |
| NC[C@@H]1CC[C@H]2C[C@@H](C(=O)O)S[C@@H]2C1 | 0.0 |
| O=C(O)[C@@H]1CCC[C@H]2CSCC[C@@H]2N1 | 25.8 |
| CC(=O)N[C@@H]1CCC[C@H](C(C)=O)SC1 | 32.8 |
| C=C[C@@H](O)C[C@H]1CS[C@H](C(=O)NC)C1 | 99.4 |
| C1CN[C@@H]2[C@@H](C1)CO[C@@H]1CSCO[C@@H]21 | 146.9 |
| OC[C@@H]1CS[C@H]2CCC[C@@H]2[C@@H]1/C=N\O | 235.0 |
| C#C[C@@H]1C[C@@H](S(C)(=O)=O)CC[C@@H]1CN | 249.7 |
| C#CO[C@@H]1C[C@H](CO)NCCC[C@H]1S | 377.8 |

C5H11BN2O4 (±2 kJ/mol):

| isomer | ΔH relative to the lowest isomer listed (kJ/mol) |
| --- | --- |
| COC(=O)[C@@H]1CCN(B(O)O)N1 | 0.0 |
| N[C@@H](C(=O)NCB(O)O)[C@@H]1CO1 | 71.3 |

C10H14O2 (±2 kJ/mol):

| isomer | ΔH relative to the lowest isomer listed (kJ/mol) |
| --- | --- |
| OCCC[C@@H](O)c1ccccc1 | 0.0 |
| C#CC[C@@H]1CC[C@H](OC(C)=O)C1 | 101.6 |

C8H10O2S (±0.9 kJ/mol):

| isomer | ΔH relative to the lowest isomer listed (kJ/mol) |
| --- | --- |
| CC#CCOC(=O)/C=C/SC | 0.0 |
| CC#CCOC(=O)/C=C\SC | 1.7 |

C10H8ClNO3 (±1 kJ/mol):

| isomer | ΔH relative to the lowest isomer listed (kJ/mol) |
| --- | --- |
| O=C/C=N/OC(=O)Cc1ccc(Cl)cc1 | 0.0 |
| O=C/C=N\OC(=O)Cc1ccc(Cl)cc1 | 12.8 |